**Calculated electron affinities of radicals (gas phase, 298.15 K, ±0.02 eV)**

radical: anion | electron affinity (eV)
O=CC[C](O)C(=O)NCCO: O=CC[C-](O)C(=O)NCCO | 1.643
O=CC[C](O)C(=O)NCC(F)(F)F: O=CC[C-](O)C(=O)NCC(F)(F)F | 1.773
O=C(O)[CH]NC(=O)C(C[N+](=O)[O-])C(F)(F)F: O=C(O)[CH-]NC(=O)C(C[N+](=O)[O-])C(F)(F)F | 2.253
[O]CCNC(=O)C(O)CC=O: O=CCC(O)C(=O)NCC[O-] | 2.687
O=CC(Cc1ccccc1)C(=O)NC[S]: O=CC(Cc1ccccc1)C(=O)NC[S-] | 2.741
O=C[CH]C(O)C(=O)NCCO: O=C[CH-]C(O)C(=O)NCCO | 2.785
[O]CNC(=O)C(C=O)CO: O=CC(CO)C(=O)NC[O-] | 2.835
O=C[CH]C(O)C(=O)NCC(F)(F)F: O=C[CH-]C(O)C(=O)NCC(F)(F)F | 2.896
O=C[C](Cc1ccccc1)C(=O)NCS: O=C[C-](Cc1ccccc1)C(=O)NCS | 3.044
O=C[C](CCc1ccccc1)C(=O)NCBr: O=C[C-](CCc1ccccc1)C(=O)NCBr | 3.194
O=C(O)CNC(=O)[C](C[N+](=O)[O-])C(F)(F)F: O=C(O)CNC(=O)[C-](C[N+](=O)[O-])C(F)(F)F | 3.222
[O]C(CC=O)C(=O)NCC(F)(F)F: O=CCC([O-])C(=O)NCC(F)(F)F | 3.254
[O]C(CC=O)C(=O)NCCO: O=CCC([O-])C(=O)NCCO | 3.289
O=C[C](CO)C(=O)NCO: O=C[C-](CO)C(=O)NCO | 3.384
O=CC(Cc1ccccc1)C(=O)[N]CS: O=CC(Cc1ccccc1)C(=O)[N-]CS | 3.422
O=CCC(O)C(=O)[N]CCO: O=CCC(O)C(=O)[N-]CCO | 3.706
O=CC(CO)C(=O)[N]CO: O=CC(CO)C(=O)[N-]CO | 3.742
O=CCC(O)C(=O)[N]CC(F)(F)F: O=CCC(O)C(=O)[N-]CC(F)(F)F | 3.854
O=C(O)C[N]C(=O)C(C[N+](=O)[O-])C(F)(F)F: O=C(O)C[N-]C(=O)C(C[N+](=O)[O-])C(F)(F)F | 4.398
[O]C(=O)CNC(=O)C(C[N+](=O)[O-])C(F)(F)F: O=C([O-])CNC(=O)C(C[N+](=O)[O-])C(F)(F)F | 4.405